Bond strengths, computed (isolated molecules, 298.15 K, some bonds left out, from a machine-learned potential, ±0.02 eV):

CC(C)(C)c1ccc(O)o1

| bond | radicals formed | bond dissociation enthalpy (eV) |
| --- | --- | --- |
| O-H | CC(C)(C)c1ccc([O])o1 + [H] | 2.820 |
| C-C | [CH3] + C[C](C)c1ccc(O)o1 | 3.136 |
| C-H | [CH2]C(C)(C)c1ccc(O)o1 + [H] | 4.469 |
| C-O | CC(C)(C)c1cc[c]o1 + [OH] | 5.091 |
| C-H | CC(C)(C)c1[c]cc(O)o1 + [H] | 5.175 |
| C-H | CC(C)(C)c1c[c]c(O)o1 + [H] | 5.260 |

CC(C)(C)c1ccc(S)o1

| bond | radicals formed | bond dissociation enthalpy (eV) |
| --- | --- | --- |
| S-H | CC(C)(C)c1ccc([S])o1 + [H] | 3.097 |
| C-C | [CH3] + C[C](C)c1ccc(S)o1 | 3.165 |
| C-S | CC(C)(C)c1cc[c]o1 + [SH] | 4.116 |
| C-H | [CH2]C(C)(C)c1ccc(S)o1 + [H] | 4.459 |
| C-C | C[C](C)C + Sc1cc[c]o1 | 4.752 |
| C-H | CC(C)(C)c1[c]cc(S)o1 + [H] | 5.180 |
| C-H | CC(C)(C)c1c[c]c(S)o1 + [H] | 5.205 |

CC(C)(C)c1ccc([N+](=O)[O-])o1

| bond | radicals formed | bond dissociation enthalpy (eV) |
| --- | --- | --- |
| C-C | [CH3] + C[C](C)c1ccc([N+](=O)[O-])o1 | 3.117 |
| C-N | CC(C)(C)c1cc[c]o1 + O=[N+][O-] | 3.328 |
| C-H | [CH2]C(C)(C)c1ccc([N+](=O)[O-])o1 + [H] | 4.473 |
| C-C | C[C](C)C + O=[N+]([O-])c1cc[c]o1 | 4.859 |
| C-H | CC(C)(C)c1[c]cc([N+](=O)[O-])o1 + [H] | 5.212 |
| C-H | CC(C)(C)c1c[c]c([N+](=O)[O-])o1 + [H] | 5.281 |